Bond strengths (computed, isolated molecules, 298.15 K, ±2 kJ/mol)

Brc1cscc1Br:

bond: radicals formed; bond dissociation enthalpy (kJ/mol)
- C-H: Brc1[c]scc1Br + [H] (hydrogen atom); 498.5
- C-Br: [Br] (bromine atom) + Brc1[c]csc1; 350.7

Brc1cscc1Cc1ccccc1:

- C-H: Brc1[c]scc1Cc1ccccc1 + [H] (hydrogen atom); 498.4
- C-H: Brc1cs[c]c1Cc1ccccc1 + [H] (hydrogen atom); 492.5
- C-H: Brc1cscc1Cc1cc[c]cc1 + [H] (hydrogen atom); 472.5
- C-H: Brc1cscc1Cc1[c]cccc1 + [H] (hydrogen atom); 471.5
- C-H: Brc1cscc1Cc1c[c]ccc1 + [H] (hydrogen atom); 470.7
- C-C: Brc1[c]csc1 + [CH2]c1ccccc1 (benzyl radical); 402.0
- C-C: [CH2]c1cscc1Br + [c]1ccccc1 (phenyl radical); 383.0
- C-Br: [Br] (bromine atom) + [c]1cscc1Cc1ccccc1; 351.8
- C-H: Brc1cscc1[CH]c1ccccc1 + [H] (hydrogen atom); 346.7

C#Cc1cscc1-c1ccccc1:

- C-C: [C]#C + [c]1cscc1-c1ccccc1; 593.0
- C-H: [C]#Cc1cscc1-c1ccccc1 + [H] (hydrogen atom); 539.8
- C-C: C#Cc1[c]csc1 + [c]1ccccc1 (phenyl radical); 508.7
- C-H: C#Cc1[c]scc1-c1ccccc1 + [H] (hydrogen atom); 496.5
- C-H: C#Cc1cs[c]c1-c1ccccc1 + [H] (hydrogen atom); 494.0
- C-H: C#Cc1cscc1-c1cc[c]cc1 + [H] (hydrogen atom); 472.3
- C-H: C#Cc1cscc1-c1[c]cccc1 + [H] (hydrogen atom); 471.8
- C-H: C#Cc1cscc1-c1c[c]ccc1 + [H] (hydrogen atom); 471.1

C#Cc1cscc1Br:

- C-C: [C]#C + Brc1[c]csc1; 599.1
- C-H: [C]#Cc1cscc1Br + [H] (hydrogen atom); 546.2
- C-H: C#Cc1cs[c]c1Br + [H] (hydrogen atom); 499.7
- C-H: C#Cc1[c]scc1Br + [H] (hydrogen atom); 497.0
- C-Br: C#Cc1[c]csc1 + [Br] (bromine atom); 351.0

C#Cc1cscc1C:

- C-C: [C]#C + Cc1[c]csc1; 598.8
- C-H: [C]#Cc1cscc1C + [H] (hydrogen atom); 538.5
- C-H: C#Cc1[c]scc1C + [H] (hydrogen atom); 496.2
- C-H: C#Cc1cs[c]c1C + [H] (hydrogen atom); 493.3
- C-C: C#Cc1[c]csc1 + [CH3] (methyl radical); 452.6
- C-H: C#Cc1cscc1[CH2] + [H] (hydrogen atom); 378.0

C#Cc1cscc1C#N:

- C-C: [C]#C + N#Cc1[c]csc1; 597.9
- C-C: C#Cc1[c]csc1 + [C]#N; 569.2
- C-H: [C]#Cc1cscc1C#N + [H] (hydrogen atom); 551.8
- C-H: C#Cc1[c]scc1C#N + [H] (hydrogen atom); 500.2
- C-H: C#Cc1cs[c]c1C#N + [H] (hydrogen atom); 500.1

C#Cc1cscc1C(=O)O:

- C-C: [C]#C + O=C(O)c1[c]csc1; 590.4
- C-H: [C]#Cc1cscc1C(=O)O + [H] (hydrogen atom); 547.5
- C-H: C#Cc1[c]scc1C(=O)O + [H] (hydrogen atom); 499.2
- C-H: C#Cc1cs[c]c1C(=O)O + [H] (hydrogen atom); 497.9
- O-H: C#Cc1cscc1C([O])=O + [H] (hydrogen atom); 456.7
- C-O: C#Cc1cscc1[C]=O + [OH] (hydroxyl radical); 454.0
- C-C: C#Cc1[c]csc1 + O=[C]O; 452.7

C#Cc1cscc1C(=O)OC:

- C-C: [C]#C + COC(=O)c1[c]csc1; 589.7
- C-H: [C]#Cc1cscc1C(=O)OC + [H] (hydrogen atom); 546.2
- C-H: C#Cc1[c]scc1C(=O)OC + [H] (hydrogen atom); 497.6
- C-H: C#Cc1cs[c]c1C(=O)OC + [H] (hydrogen atom); 497.5
- C-C: C#Cc1[c]csc1 + CO[C]=O; 456.7
- C-O: C#Cc1cscc1[C]=O + C[O] (methoxy radical); 416.5
- C-H: C#Cc1cscc1C(=O)O[CH2] + [H] (hydrogen atom); 415.1
- C-O: C#Cc1cscc1C([O])=O + [CH3] (methyl radical); 365.2